## Geometry (computed, isolated molecules, Å, at the energy minimum)

### CN[C@@]1(C(C)C)C[C@@H]2CC[C@H]([Si](C)(C)C)[C@@H]21, C14H29NSi

Rotational constants (GHz): 0.640, 0.373, 0.315

45
CN[C@@]1(C(C)C)C[C@@H]2CC[C@H]([Si](C)(C)C)[C@@H]21 C14H29NSi
H 0.77 -0.28 3.14
Si 2.11 -1.05 0.48
H 1.43 1.62 -2.51
H 2.70 1.03 -0.81
C 0.33 -0.90 1.07
H 4.08 0.35 0.04
H -3.83 -0.67 -2.53
H -1.47 -1.20 3.15
H -3.14 1.46 0.33
H -1.58 -0.19 -2.47
C -2.14 1.08 0.57
C -1.37 -0.24 2.64
C -0.94 -0.72 0.22
H 0.30 1.04 2.07
C 2.22 -2.24 -0.96
H -1.17 3.36 -0.45
N -2.15 0.28 -1.78
C 0.55 1.01 -2.31
H -2.96 -0.87 1.25
H -1.79 0.53 3.28
H -1.47 2.89 -2.12
C -0.72 2.92 -1.33
C -3.35 -0.51 -1.57
C 0.11 -0.01 2.31
H -1.15 -1.63 -0.34
H 4.07 -2.04 1.62
C -0.18 1.52 -1.07
C 3.01 0.55 0.11
H 2.59 -2.78 2.21
H -4.05 0.03 -0.94
H -3.18 -1.49 -1.11
H -1.61 1.86 1.13
H 2.87 1.27 0.93
C 3.04 -1.84 1.91
C -2.04 -0.29 1.27
H 0.21 -1.93 1.46
H 0.53 1.57 -0.24
H 0.87 -0.02 -2.21
H -0.10 1.09 -3.19
H 0.09 3.58 -1.66
H 1.71 -1.89 -1.86
H 1.77 -3.20 -0.68
H 3.06 -1.18 2.78
C -1.30 0.57 -0.62
H 3.26 -2.43 -1.22

### CC(=O)NCOCc1ccncc1, C9H12N2O2

Rotational constants (GHz): 1.161, 0.716, 0.575

25
CC(=O)NCOCc1ccncc1 C9H12N2O2
H -0.38 1.58 1.48
O -0.55 -1.34 1.93
C 0.65 0.86 -1.62
C 1.17 2.11 -1.28
H 1.03 -2.03 -2.01
H -2.22 0.33 -0.13
C 1.00 -0.24 -0.85
C -1.14 -0.40 1.44
N -1.86 -0.51 0.28
N 2.01 2.31 -0.26
H -0.80 0.93 3.07
H 3.02 1.42 1.28
C 2.35 1.24 0.46
H 0.91 2.98 -1.86
C -1.81 -1.69 -0.54
H 2.16 -0.86 0.85
H -1.58 -2.53 0.12
H -2.78 -1.84 -1.02
C 0.47 -1.62 -1.18
H 0.59 -2.27 -0.31
C 1.87 -0.04 0.21
H -0.03 0.76 -2.45
O -0.89 -1.61 -1.60
H -2.08 1.48 1.96
C -1.11 0.99 2.03

### FC(F)/N=C/C=C\Cc1ccccc1, C11H11F2N

Rotational constants (GHz): 1.609, 0.244, 0.228

25
FC(F)/N=C/C=C\Cc1ccccc1 C11H11F2N
C -0.90 1.29 -0.31
C -1.97 2.16 -0.48
H -0.88 4.77 1.39
H 2.84 -4.61 -0.96
H 1.31 -1.78 -0.93
F 3.79 -3.85 0.61
H 1.02 3.22 1.71
F 3.32 -2.69 -1.16
C 0.18 1.68 0.49
H -2.10 -1.04 0.62
H 1.01 1.00 0.64
H 0.04 -0.26 -1.46
C -1.96 3.41 0.13
H -0.67 -2.85 1.21
H -2.80 4.08 -0.02
C -0.36 -2.16 0.43
C -0.90 -0.09 -0.94
H -2.80 1.87 -1.10
C -1.16 -1.14 0.09
H -1.70 -0.12 -1.69
C 2.87 -3.70 -0.36
C 0.94 -2.44 -0.16
C 0.18 2.93 1.10
C -0.89 3.80 0.92
N 1.61 -3.45 0.24

### FC(F)/N=C\C=C/Cc1ccccc1, C11H11F2N

Rotational constants (GHz): 2.153, 0.226, 0.214

25
FC(F)/N=C\C=C/Cc1ccccc1 C11H11F2N
H 1.22 1.40 1.55
H 4.72 0.38 -1.34
C 2.15 -1.82 -1.51
H -4.38 0.18 -0.39
F -4.58 1.57 1.02
C -1.77 0.94 0.39
C -2.30 -0.09 1.28
C -4.52 0.25 0.69
H 0.35 -0.11 1.75
C -0.46 1.23 0.28
H -1.59 -0.64 1.87
C 1.65 -0.04 0.05
C 3.39 -1.25 -1.78
C 2.89 0.53 -0.23
H -2.47 1.50 -0.22
H 0.32 -1.66 -0.41
C 3.76 -0.07 -1.14
N -3.53 -0.43 1.44
H 1.86 -2.73 -2.01
H 3.18 1.44 0.27
C 0.69 0.62 1.01
F -5.72 -0.27 0.98
H 4.06 -1.71 -2.49
C 1.28 -1.22 -0.61
H -0.18 2.00 -0.44

### CC(=O)NCNS(=O)(=O)c1cccc(C(C)C)c1, C12H18N2O3S

Rotational constants (GHz): 0.551, 0.311, 0.258

36
CC(=O)NCNS(=O)(=O)c1cccc(C(C)C)c1 C12H18N2O3S
H 1.09 1.02 1.32
H -1.19 4.71 -0.04
H 0.43 1.96 -2.02
H 1.89 -3.86 0.95
O 0.49 -2.86 2.81
C 0.28 -1.26 -2.34
H -2.47 3.51 -0.13
C -0.46 2.68 -0.17
H -1.27 2.41 -2.17
H -2.77 1.24 -0.51
C -2.03 0.70 0.06
H 0.67 -0.73 -3.19
H -1.57 3.72 1.37
C -2.33 -0.58 0.52
H 3.18 -3.05 0.03
H 2.75 -1.06 1.12
C 2.18 -2.94 0.46
C -1.39 -1.30 1.25
O 1.54 -0.68 3.45
H -3.29 -1.02 0.30
N 2.30 -1.90 1.46
O 2.39 -0.85 -1.28
H -0.24 -2.16 -2.66
H -1.60 -2.29 1.63
H -0.44 -0.61 -1.83
H 0.51 2.95 0.25
C 1.40 -1.56 -1.38
C 0.13 0.57 1.08
H -0.04 3.67 -2.05
C -0.17 -0.71 1.53
C -0.80 1.29 0.33
N 1.24 -2.67 -0.61
C -0.33 2.68 -1.70
H 0.34 -3.11 -0.58
S 1.05 -1.59 2.47
C -1.48 3.71 0.29

### COC(=O)[C@@H](NOc1ccccc1)C(=O)O, C10H11NO5

Rotational constants (GHz): 0.924, 0.360, 0.306

27
COC(=O)[C@@H](NOc1ccccc1)C(=O)O C10H11NO5
H 0.79 3.04 0.70
C -1.49 -1.55 -0.99
O -1.03 0.69 -0.57
O -1.65 2.97 2.37
C -0.61 -0.49 -1.15
H -2.41 -1.40 -0.44
C 0.01 -2.96 -2.24
H -1.86 -3.61 -1.41
H 0.26 -3.92 -2.66
H 2.33 -0.32 2.81
H -1.07 2.34 2.85
O 1.34 0.35 1.11
N -0.05 1.74 -0.65
O -1.90 3.58 0.25
H 2.45 -1.32 1.33
C -1.29 2.98 1.10
O 0.16 1.13 2.83
H 1.80 -2.01 -2.94
H 1.25 0.20 -1.96
C 0.49 1.18 1.66
C -1.17 -2.79 -1.53
H 0.95 -1.31 2.29
C 0.02 2.26 0.70
H -0.55 2.46 -1.19
C 1.80 -0.72 1.95
C 0.58 -0.64 -1.85
C 0.88 -1.89 -2.39